Calculated positions (Å) and forces (eV/Å, ±0.009), one bond to hydrogen stretched or pressed. Atoms in the order of the SMILES, hydrogens last

molecule                       bond    relaxed length (Å)  length (Å)  force on H, away from its neighbour (eV/Å)  energy above the relaxed shape (eV)
CS/C(=C\[Si](C)(C)C)C1CC1      C1–H13  1.086               1.195       -2.677                                      0.162
C/N=C(\CP(C)C)C(N)=O           C1–H12  1.092               1.419       -4.374                                      0.976
CC(C)(C)[C@H](C=O)CS(C)(=O)=O  C8–H24  1.087               1.196       -2.696                                      0.162
CCC(=O)NCSC                    C8–H17  1.087               0.999       3.797                                       0.153

**CS/C(=C\[Si](C)(C)C)C1CC1**

29
positions, forces
C -0.650 2.083 -2.411 -2.342 -0.308 -0.615
S 0.069 0.479 -2.002 -0.056 0.053 -0.012
C -0.870 -0.014 -0.585 0.003 0.002 0.008
C -0.251 -0.663 0.417 -0.021 -0.006 0.005
Si 1.581 -0.935 0.678 0.015 -0.005 -0.004
C 1.736 -1.828 2.314 0.003 -0.011 0.011
C 2.490 0.695 0.778 -0.012 -0.003 0.022
C 2.322 -2.006 -0.662 -0.006 -0.019 -0.022
C -2.329 0.259 -0.654 0.000 0.002 -0.012
C -2.879 1.503 0.006 -0.032 0.011 -0.015
C -3.207 0.147 0.557 0.013 -0.016 0.048
H -0.094 2.444 -3.273 -0.083 -0.009 -0.028
H -1.804 1.983 -2.703 2.584 0.279 0.644
H -0.533 2.783 -1.588 -0.099 -0.003 -0.002
H -0.913 -1.074 1.178 0.010 0.009 0.002
H 1.235 -2.797 2.280 -0.004 0.012 0.004
H 2.783 -2.005 2.565 -0.006 0.005 -0.002
H 1.291 -1.250 3.126 0.006 -0.005 -0.013
H 2.083 1.318 1.576 0.004 -0.005 -0.010
H 3.547 0.526 0.991 0.000 0.003 -0.006
H 2.413 1.245 -0.159 0.002 0.004 0.003
H 2.264 -1.524 -1.639 0.002 -0.007 0.019
H 3.373 -2.210 -0.447 -0.004 0.004 -0.002
H 1.802 -2.963 -0.727 0.009 0.024 -0.001
H -2.787 0.001 -1.600 0.002 -0.002 -0.001
H -3.651 2.055 -0.511 0.025 -0.013 0.009
H -2.177 2.102 0.567 0.002 -0.001 -0.002
H -2.749 -0.132 1.493 -0.012 0.003 -0.020
H -4.205 -0.236 0.407 -0.002 0.003 -0.003

**C/N=C(\CP(C)C)C(N)=O**

23
positions, forces
C -1.787 -1.127 1.879 0.752 -2.016 -2.700
N -0.665 -0.222 2.080 -0.237 -0.373 -0.200
C -0.244 0.450 1.082 0.036 0.039 -0.054
C -0.754 0.409 -0.322 0.022 0.024 -0.007
P -0.044 -1.030 -1.270 0.008 -0.017 -0.024
C 1.714 -0.516 -1.353 0.013 0.038 0.013
C -0.585 -0.508 -2.945 0.004 0.009 0.000
C 0.914 1.399 1.339 -0.034 0.018 0.006
N 1.441 1.302 2.575 -0.002 0.008 -0.023
O 1.313 2.160 0.475 0.009 -0.002 0.005
H -2.699 -0.557 1.691 0.030 -0.129 -0.243
H -1.571 -1.998 0.780 -0.700 2.671 3.392
H -1.933 -1.717 2.778 0.094 -0.201 -0.197
H -1.838 0.289 -0.326 0.002 -0.012 0.010
H -0.486 1.338 -0.825 0.006 -0.020 0.009
H 2.195 -0.673 -0.388 -0.005 0.001 -0.011
H 2.219 -1.145 -2.085 0.000 -0.013 0.000
H 1.822 0.533 -1.631 0.005 -0.008 0.000
H -0.148 -1.177 -3.685 0.000 -0.003 -0.002
H -0.280 0.516 -3.166 -0.009 -0.006 0.004
H -1.669 -0.585 -3.023 0.000 0.004 0.001
H 2.149 1.955 2.851 -0.003 -0.007 0.001
H 0.982 0.704 3.238 0.008 -0.005 0.021

**CC(C)(C)[C@H](C=O)CS(C)(=O)=O**

28
positions, forces
C -0.325 1.811 1.997 0.008 -0.002 -0.013
C -0.857 0.834 0.945 -0.021 0.006 -0.019
C -1.904 -0.059 1.609 -0.014 0.018 0.011
C -1.502 1.626 -0.191 0.008 0.008 0.014
C 0.316 -0.050 0.425 -0.091 -0.066 0.011
C 1.487 0.811 0.013 0.013 0.006 0.045
O 1.724 1.115 -1.133 0.006 0.011 -0.049
C -0.089 -0.972 -0.716 -1.972 -1.291 0.578
S 1.156 -2.223 -1.067 -0.065 -0.008 0.050
C 1.882 -1.730 -2.598 0.012 0.022 0.028
O 0.466 -3.460 -1.288 0.011 -0.063 -0.026
O 2.169 -2.140 -0.050 -0.005 0.005 -0.010
H 0.337 2.559 1.560 -0.001 0.000 0.004
H 0.219 1.287 2.784 0.004 -0.003 0.009
H -1.158 2.340 2.459 -0.005 0.003 0.003
H -2.699 0.558 2.030 0.009 -0.005 -0.007
H -1.463 -0.640 2.419 -0.002 -0.007 0.007
H -2.365 -0.749 0.904 -0.004 0.018 0.020
H -0.769 2.235 -0.722 -0.012 -0.010 0.002
H -2.266 2.290 0.214 0.009 0.003 -0.001
H -1.987 0.969 -0.914 0.000 -0.004 -0.004
H 0.658 -0.656 1.267 0.005 0.001 -0.005
H 2.131 1.178 0.828 -0.014 -0.010 -0.010
H -1.067 -1.608 -0.452 2.213 1.409 -0.623
H -0.261 -0.422 -1.639 -0.070 -0.033 0.005
H 2.658 -2.465 -2.797 -0.003 0.003 0.004
H 2.301 -0.734 -2.491 -0.003 -0.012 -0.007
H 1.121 -1.764 -3.372 -0.019 0.000 -0.020

**CCC(=O)NCSC**

19
positions, forces
C -1.030 -2.810 -0.396 0.011 0.009 0.030
C -1.258 -1.322 -0.179 -0.023 -0.011 -0.024
C 0.029 -0.536 -0.309 0.012 0.000 0.008
O 1.092 -0.951 0.117 0.007 -0.002 0.005
N -0.091 0.673 -0.928 -0.038 0.012 -0.023
C 0.999 1.610 -0.987 0.040 -0.017 0.024
S 0.843 2.996 0.163 -0.019 0.040 -0.019
C 0.982 2.090 1.713 -3.203 1.682 -0.141
H -0.258 -3.172 0.278 -0.007 0.006 -0.011
H -0.705 -3.007 -1.416 0.007 -0.004 -0.015
H -1.946 -3.368 -0.215 -0.010 -0.006 0.000
H -1.631 -1.146 0.833 -0.003 0.004 0.005
H -2.010 -0.936 -0.869 0.014 -0.006 0.013
H -1.013 1.006 -1.149 0.017 -0.004 0.005
H 1.910 1.055 -0.777 -0.019 0.006 -0.014
H 1.068 2.055 -1.978 -0.005 0.001 0.001
H 1.858 1.612 1.765 3.350 -1.780 0.162
H 0.913 2.821 2.514 -0.060 0.021 -0.010
H 0.172 1.372 1.814 -0.071 0.048 0.007